Calculated deprotonation enthalpies (gas phase, 298.15 K, machine-learned potential, ±1.9 kJ/mol)

O=CCC(=O)OCCl:

ion formed: atom; deprotonation enthalpy (kJ/mol)
- O=C[CH-]C(=O)OCCl: C; 1379

CNC(=O)OCC(N)=O:

- C[N-]C(=O)OCC(N)=O: N; 1462
- CNC(=O)OCC([NH-])=O: N; 1470
- CNC(=O)O[CH-]C(N)=O: C; 1533

C=C(Cl)C=CC(N)=O:

- C=C(Cl)C=CC([NH-])=O: N; 1477

CC(O)CO[N+](=O)[O-]:

- CC([O-])CO[N+](=O)[O-]: O; 1513

C=CCC(O)C=COC:

- C=CCC([O-])C=COC: O; 1547

CC(=O)C=CCN(C)C:

- [CH2-]C(=O)C=CCN(C)C: C; 1521

O=C(OCF)C(O)Cl:

- O=C(OCF)[C-](O)Cl: C; 1505

O=C(O)C(O)S:

- O=C([O-])C(O)S: O; 1368
- O=C(O)C(O)[S-]: S; 1384
- O=C(O)C([O-])S: O; 1404
- O=C(O)[C-](O)S: C; 1492